**Electron affinities of radicals (calculated, isolated molecules, 298.15 K, machine-learned potential, ±2 kJ/mol)**

radical,anion,electron affinity (kJ/mol)
O=C1C=C([SiH3])C=C[N]1,O=c1cc([SiH3])cc[n-]1,280.6
[C]#Cc1ccc2cc(C(=O)OC)oc2c1,[C-]#Cc1ccc2cc(C(=O)OC)oc2c1,328.5
[O]CC1CCCC1C(F)(F)F,[O-]CC1CCCC1C(F)(F)F,215.0
[CH2]C(=O)N=CP(C)C,[CH2-]C(=O)N=CP(C)C,211.2
CC(C)(C)c1cocc1C[O],CC(C)(C)c1cocc1C[O-],221.2